**Enthalpies of homolysis, calculated (isolated molecules, 298.15 K, machine-learned potential, ±2 kJ/mol)**

COC(=O)C1CC(=O)N1:

bond	radicals formed	enthalpy of homolysis (kJ/mol)
C-H	COC(=O)[C]1CC(=O)N1 + [H]	370
C-O	[CH3] + [O]C(=O)C1CC(=O)N1	373
C-C	CO[C]=O + O=C1C[CH]N1	379
C-H	[CH2]OC(=O)C1CC(=O)N1 + [H]	418
C-O	C[O] + O=[C]C1CC(=O)N1	422
C-H	COC(=O)C1[CH]C(=O)N1 + [H]	422
N-H	COC(=O)C1CC(=O)[N]1 + [H]	459

COC(=O)C1CNC1=O:

bond	radicals formed	enthalpy of homolysis (kJ/mol)
C-O	[CH3] + [O]C(=O)C1CNC1=O	374
C-C	CO[C]=O + O=C1[CH]CN1	390
C-H	COC(=O)[C]1CNC1=O + [H]	410
C-H	COC(=O)C1[CH]NC1=O + [H]	415
C-H	[CH2]OC(=O)C1CNC1=O + [H]	418
C-O	C[O] + O=[C]C1CNC1=O	425
N-H	COC(=O)C1C[N]C1=O + [H]	454

COC(=O)C1NC(=O)C1C=O:

bond	radicals formed	enthalpy of homolysis (kJ/mol)
C-C	COC(=O)C1[CH]C(=O)N1 + [CH]=O	347
C-O	[CH3] + [O]C(=O)C1NC(=O)C1C=O	376
C-H	COC(=O)C1NC(=O)C1[C]=O + [H]	381
C-C	CO[C]=O + O=CC1[CH]NC1=O	383
C-H	COC(=O)[C]1NC(=O)C1C=O + [H]	383
C-H	COC(=O)C1NC(=O)[C]1C=O + [H]	398
C-H	[CH2]OC(=O)C1NC(=O)C1C=O + [H]	422
C-O	C[O] + O=[C]C1NC(=O)C1C=O	423
N-H	COC(=O)C1[N]C(=O)C1C=O + [H]	458

COC1CC(=O)N1:

bond	radicals formed	enthalpy of homolysis (kJ/mol)
C-O	[CH3] + [O]C1CC(=O)N1	349
C-O	C[O] + O=C1C[CH]N1	374
C-H	[CH2]OC1CC(=O)N1 + [H]	406
C-H	CO[C]1CC(=O)N1 + [H]	408
C-H	COC1[CH]C(=O)N1 + [H]	424
N-H	COC1CC(=O)[N]1 + [H]	460

COCC1C(=O)NC1OC(C)=O:

bond	radicals formed	enthalpy of homolysis (kJ/mol)
C-O	[CH3] + CC(=O)OC1NC(=O)C1C[O]	355
C-O	C[O] + [CH2]C1C(=O)NC1OC(C)=O	359
C-C	[CH2]OC + CC(=O)OC1[CH]C(=O)N1	374
C-O	COCC1[CH]NC1=O + CC([O])=O	391
C-H	CO[CH]C1C(=O)NC1OC(C)=O + [H]	396
C-C	COCC1C(=O)NC1O[C]=O + [CH3]	399
C-H	[CH2]OCC1C(=O)NC1OC(C)=O + [H]	405
C-O	COCC1C(=O)NC1[O] + C[C]=O	411
C-H	[CH2]C(=O)OC1NC(=O)C1COC + [H]	412
C-H	COC[C]1C(=O)NC1OC(C)=O + [H]	422
C-H	COCC1[C](OC(C)=O)NC1=O + [H]	424
N-H	COCC1C(=O)[N]C1OC(C)=O + [H]	472

COCC1C(=O)NC1Oc1ccccc1:

bond	radicals formed	enthalpy of homolysis (kJ/mol)
C-O	COCC1[CH]NC1=O + [O]c1ccccc1	298
C-O	[CH3] + [O]CC1C(=O)NC1Oc1ccccc1	354
C-O	C[O] + [CH2]C1C(=O)NC1Oc1ccccc1	360
C-C	[CH2]OC + O=C1[CH]C(Oc2ccccc2)N1	376
C-H	CO[CH]C1C(=O)NC1Oc1ccccc1 + [H]	397
C-H	[CH2]OCC1C(=O)NC1Oc1ccccc1 + [H]	405
C-H	COCC1[C](Oc2ccccc2)NC1=O + [H]	414
C-O	COCC1C(=O)NC1[O] + [c]1ccccc1	417
C-H	COC[C]1C(=O)NC1Oc1ccccc1 + [H]	419
N-H	COCC1C(=O)[N]C1Oc1ccccc1 + [H]	463
C-H	COCC1C(=O)NC1Oc1c[c]ccc1 + [H]	472
C-H	COCC1C(=O)NC1Oc1[c]cccc1 + [H]	475
C-H	COCC1C(=O)NC1Oc1cc[c]cc1 + [H]	476

COCC1C(=O)NC1c1ccccc1:

bond	radicals formed	enthalpy of homolysis (kJ/mol)
C-O	[CH3] + [O]CC1C(=O)NC1c1ccccc1	353
C-O	C[O] + [CH2]C1C(=O)NC1c1ccccc1	358
C-H	COCC1[C](c2ccccc2)NC1=O + [H]	362
C-C	[CH2]OC + O=C1[CH]C(c2ccccc2)N1	370
C-H	CO[CH]C1C(=O)NC1c1ccccc1 + [H]	393
C-H	[CH2]OCC1C(=O)NC1c1ccccc1 + [H]	406
C-H	COC[C]1C(=O)NC1c1ccccc1 + [H]	416
C-C	COCC1[CH]NC1=O + [c]1ccccc1	434
N-H	COCC1C(=O)[N]C1c1ccccc1 + [H]	454
C-H	COCC1C(=O)NC1c1c[c]ccc1 + [H]	471
C-H	COCC1C(=O)NC1c1cc[c]cc1 + [H]	473
C-H	COCC1C(=O)NC1c1[c]cccc1 + [H]	474

COCC1NC(=O)C1CC(=O)O:

bond	radicals formed	enthalpy of homolysis (kJ/mol)
C-O	[CH3] + [O]CC1NC(=O)C1CC(=O)O	354
C-O	C[O] + [CH2]C1NC(=O)C1CC(=O)O	362
C-C	[CH2]OC + O=C(O)CC1[CH]NC1=O	368
C-C	COCC1[CH]C(=O)N1 + [CH2]C(=O)O	372
C-C	[CH2]C1C(=O)NC1COC + O=[C]O	391
C-H	CO[CH]C1NC(=O)C1CC(=O)O + [H]	399
C-H	COCC1NC(=O)C1[CH]C(=O)O + [H]	401
C-H	[CH2]OCC1NC(=O)C1CC(=O)O + [H]	405
C-H	COC[C]1NC(=O)C1CC(=O)O + [H]	412
C-H	COCC1NC(=O)[C]1CC(=O)O + [H]	417
C-O	COCC1NC(=O)C1C[C]=O + [OH]	461
N-H	COCC1[N]C(=O)C1CC(=O)O + [H]	461
O-H	COCC1NC(=O)C1CC([O])=O + [H]	462